# Calculated effects of one substituent (isolated molecules, 298.15 K, ±0.5 kcal/mol)

## Bond dissociation enthalpy

| substituent | molecule | product | bond dissociation enthalpy (kcal/mol) |
| --- | --- | --- | --- |
| 2-furyl | OCCSSCc1ccco1 | OCCS[S] + [CH2]c1ccco1 | 45.1 |
| 2-thienyl | OCCSSCc1cccs1 | OCCS[S] + [CH2]c1cccs1 | 46.4 |
| phenyl | OCCSSCc1ccccc1 | OCCS[S] + [CH2]c1ccccc1 | 50.0 |
| nitro | O=[N+]([O-])CSSCCO | [CH2][N+](=O)[O-] + OCCS[S] | 57.3 |
| phenoxy | OCCSSCOc1ccccc1 | OCCS[S] + [CH2]Oc1ccccc1 | 57.9 |
| H | CSSCCO | [CH3] + OCCS[S] | 59.5 |

| substituent | molecule | product | bond dissociation enthalpy (kcal/mol) |
| --- | --- | --- | --- |
| dimethylamino | CN(C)c1cc(C(C)(C)C)n[nH]1 | CN(C)C1=CC(C(C)(C)C)=N[N]1 + [H] | 85.7 |
| amino | CC(C)(C)c1cc(N)[nH]n1 | CC(C)(C)C1=N[N]C(N)=C1 + [H] | 88.5 |
| methoxy | COc1cc(C(C)(C)C)n[nH]1 | COC1=CC(C(C)(C)C)=N[N]1 + [H] | 93.3 |
| mercapto | CC(C)(C)c1cc(S)[nH]n1 | CC(C)(C)C1=N[N]C(S)=C1 + [H] | 96.2 |
| vinyl | C=Cc1cc(C(C)(C)C)n[nH]1 | C=CC1=CC(C(C)(C)C)=N[N]1 + [H] | 97.8 |
| cyclopropyl | CC(C)(C)c1cc(C2CC2)[nH]n1 | CC(C)(C)C1=N[N]C(C2CC2)=C1 + [H] | 98.2 |
| acetoxy | CC(=O)Oc1cc(C(C)(C)C)n[nH]1 | CC(=O)OC1=CC(C(C)(C)C)=N[N]1 + [H] | 99.1 |
| cyclobutyl | CC(C)(C)c1cc(C2CCC2)[nH]n1 | CC(C)(C)C1=N[N]C(C2CCC2)=C1 + [H] | 101.1 |
| ethynyl | C#Cc1cc(C(C)(C)C)n[nH]1 | C#CC1=CC(C(C)(C)C)=N[N]1 + [H] | 101.8 |
| benzyl | CC(C)(C)c1cc(Cc2ccccc2)[nH]n1 | CC(C)(C)C1=N[N]C(Cc2ccccc2)=C1 + [H] | 102.8 |
| 2-oxopropyl | CC(=O)Cc1cc(C(C)(C)C)n[nH]1 | CC(=O)CC1=CC(C(C)(C)C)=N[N]1 + [H] | 103.0 |
| H | CC(C)(C)c1cc[nH]n1 | CC(C)(C)C1=N[N]C=C1 + [H] | 105.0 |
| acetyl | CC(=O)c1cc(C(C)(C)C)n[nH]1 | CC(=O)C1=CC(C(C)(C)C)=N[N]1 + [H] | 106.8 |
| methylsulfonyl | CC(C)(C)c1cc(S(C)(=O)=O)[nH]n1 | CC(C)(C)C1=N[N]C(S(C)(=O)=O)=C1 + [H] | 106.8 |
| formyl | CC(C)(C)c1cc(C=O)[nH]n1 | CC(C)(C)C1=N[N]C(C=O)=C1 + [H] | 107.0 |

## Hydration of the carbonyl group with O

| substituent | molecule | product | reaction enthalpy (kcal/mol) |
| --- | --- | --- | --- |
| carboxy | NCC(=O)CC(=O)O | NCC(O)(O)CC(=O)O | -11.7 |
| methylsulfonyl | CS(=O)(=O)CC(=O)CN | CS(=O)(=O)CC(O)(O)CN | -11.5 |
| chloro | NCC(=O)CCl | NCC(O)(O)CCl | -11.4 |
| mercapto | NCC(=O)CS | NCC(O)(O)CS | -11.3 |
| nitrosooxy | NCC(=O)CON=O | NCC(O)(O)CON=O | -11.1 |
| bromo | NCC(=O)CBr | NCC(O)(O)CBr | -10.9 |
| trifluoromethoxy | NCC(=O)COC(F)(F)F | NCC(O)(O)COC(F)(F)F | -10.9 |
| dimethylamino | CN(C)CC(=O)CN | CN(C)CC(O)(O)CN | -10.7 |
| acetoxy | CC(=O)OCC(=O)CN | CC(=O)OCC(O)(O)CN | -10.5 |
| sulfooxy | NCC(=O)COS(=O)(=O)O | NCC(O)(O)COS(=O)(=O)O | -10.4 |
| carbamoyl | NCC(=O)CC(N)=O | NCC(O)(O)CC(N)=O | -10.2 |
| acetamido | CC(=O)NCC(=O)CN | CC(=O)NCC(O)(O)CN | -10.1 |
| 4-fluorophenyl | NCC(=O)Cc1ccc(F)cc1 | NCC(O)(O)Cc1ccc(F)cc1 | -10.0 |
| methylthio | CSCC(=O)CN | CSCC(O)(O)CN | -9.9 |
| cyclopropyl | NCC(=O)CC1CC1 | NCC(O)(O)CC1CC1 | -9.7 |
| hydroxy | NCC(=O)CO | NCC(O)(O)CO | -9.5 |
| aminomethyl | NCCC(=O)CN | NCCC(O)(O)CN | -8.7 |
| H | CC(=O)CN | CC(O)(O)CN | -8.6 |
| isopropyl | CC(C)CC(=O)CN | CC(C)CC(O)(O)CN | -6.6 |
| tert-butyl | CC(C)(C)CC(=O)CN | CC(C)(C)CC(O)(O)CN | -5.1 |